Enthalpies of isomers of C9H7F5 (computed, gas phase, 298.15 K, machine-learned potential, ±3 kJ/mol):

isomer: enthalpy above the lowest of these (kJ/mol)
- FC(F)Cc1ccc(C(F)(F)F)cc1: 0.0
- FC(F)[C@H](c1ccccc1)C(F)(F)F: 14.7
- FC[C@H](F)c1ccc(C(F)(F)F)cc1: 40.6